Conformers (computed, gas phase, atoms numbered as in the SMILES, hydrogens last, ±0.004 eV)

C1CC(CCC[C@H]2CC[C@@H]3NCCOC[C@@H]3C2)C1:

conformer	shape	ΔE (eV)
1	C2-C3-C4-C5 -168°; C3-C4-C5-C6 -59°; C4-C5-C6-C7 -55°; C5-C6-C7-C8 177°; C6 on C7 equatorial; N11 on C10 equatorial; C15 on C16 axial	0.000
2	C2-C3-C4-C5 -168°; C3-C4-C5-C6 -65°; C4-C5-C6-C7 -172°; C5-C6-C7-C8 170°; C6 on C7 equatorial; N11 on C10 equatorial; C15 on C16 axial	0.010
3	C2-C3-C4-C5 -169°; C3-C4-C5-C6 -65°; C4-C5-C6-C7 -174°; C5-C6-C7-C8 -62°; C6 on C7 equatorial; N11 on C10 equatorial; C15 on C16 axial	0.056
4	C2-C3-C4-C5 172°; C3-C4-C5-C6 180°; C4-C5-C6-C7 180°; C5-C6-C7-C8 -65°; C6 on C7 equatorial; N11 on C10 equatorial; C15 on C16 axial	0.063
5	C2-C3-C4-C5 -68°; C3-C4-C5-C6 178°; C4-C5-C6-C7 176°; C5-C6-C7-C8 -65°; C6 on C7 equatorial; N11 on C10 equatorial; C15 on C16 axial	0.063

C1C[C@H](CN[C@H]2OC[C@H]3CSCC[C@H]32)[C@H]2COCN[C@H]2C1:

conformer	shape	ΔE (eV)
1	C2-C3-C4-N5 179°; C3-C4-N5-C6 166°; C4-N5-C6-O7 65°	0.000
2	C2-C3-C4-N5 67°; C3-C4-N5-C6 177°; C4-N5-C6-O7 64°	0.032
3	C2-C3-C4-N5 180°; C3-C4-N5-C6 -75°; C4-N5-C6-O7 79°	0.044
4	C2-C3-C4-N5 70°; C3-C4-N5-C6 177°; C4-N5-C6-O7 146°	0.057
5	C2-C3-C4-N5 -77°; C3-C4-N5-C6 -174°; C4-N5-C6-O7 68°	0.092